Computed torsional energies (isolated molecules, the rest relaxed at each angle, atoms numbered as in the SMILES, hydrogens last, ±0.1 kcal/mol):

**CC#CC(=O)[C@@H]1CO1**

| C3-C4-C6-C7 angle (degrees) | relative energy (kcal/mol) |
| --- | --- |
| -150 | 1.6 |
| -120 | 1.8 |
| -90 | 3.2 |
| -60 | 5.3 |
| -30 | 4.5 |
| 0 | 1.9 |
| 30 | 0.1 |
| 60 | 0.5 |
| 90 | 2.5 |
| 120 | 3.8 |
| 150 | 3.3 |
| 180 | 2.4 |

**O=C[C@@H]1CC(=O)OC1=O**

| O1-C2-C3-C4 angle (degrees) | relative energy (kcal/mol) |
| --- | --- |
| -150 | 3.3 |
| -120 | 2.7 |
| -90 | 2.9 |
| -60 | 2.5 |
| -30 | 0.6 |
| 0 | 0.0 |
| 30 | 1.5 |
| 60 | 3.3 |
| 90 | 3.6 |
| 120 | 3.9 |
| 150 | 4.7 |
| 180 | 4.5 |

**FCc1ccno1**

| F1-C2-C3-C4 angle (degrees) | relative energy (kcal/mol) |
| --- | --- |
| -150 | 1.7 |
| -120 | 0.3 |
| -90 | 0.1 |
| -60 | 0.6 |
| -30 | 0.4 |
| 0 | 0.0 |
| 30 | 0.4 |
| 60 | 0.6 |
| 90 | 0.1 |
| 120 | 0.3 |
| 150 | 1.7 |
| 180 | 3.1 |

**C=C[C@@H]1C(=O)NC(=O)[C@@H]1OC**

| C1-C2-C3-C4 angle (degrees) | relative energy (kcal/mol) |
| --- | --- |
| -150 | 0.8 |
| -120 | 0.0 |
| -90 | 0.5 |
| -60 | 1.3 |
| -30 | 1.4 |
| 0 | 1.4 |
| 30 | 2.2 |
| 60 | 3.1 |
| 90 | 3.6 |
| 120 | 2.5 |
| 150 | 1.6 |
| 180 | 2.0 |